**Geometry and vibrations of O=S(=O)(N[C@@H]1CC[C@H](F)SC1)c1cc2[nH]cnc2cn1, C11H13FN4O2S2, calculated (isolated molecules, Å, at the energy minimum)**

Vibrational wavenumbers, cm⁻¹: 20, 26, 34, 72, 93, 102, 143, 177, 201, 235, 245, 265, 283, 311, 332, 336, 381, 391, 413, 437, 445, 460, 497, 509, 546, 569, 600, 626, 650, 653, 687, 734, 743, 785, 792, 813, 829, 877, 887, 890, 902, 927, 946, 952, 954, 972, 996, 1077, 1086, 1093, 1096, 1104, 1145, 1165, 1194, 1214, 1236, 1262, 1268, 1289, 1292, 1318, 1326, 1336, 1345, 1358, 1376, 1392, 1395, 1401, 1411, 1453, 1470, 1476, 1480, 1486, 1504, 1530, 1616, 1659, 3012, 3036, 3048, 3069, 3085, 3088, 3100, 3135, 3193, 3222, 3256, 3552, 3672
Zero-point energy: 157.3 kcal/mol
Entropy at 298.15 K (vibrations below 60 cm^-1 counted as 60): 557.6 J/(mol K)
Rotational constants (GHz): 0.473, 0.168, 0.147

33
C11H13FN4O2S2
O 0.1784 1.2505 2.6668
S 1.2169 0.4767 2.0632
O 2.4042 0.1404 2.7722
N 1.6750 1.2305 0.6980
C 0.6256 1.5933 -0.2676
C 1.1713 1.3899 -1.6730
C 0.1358 1.6909 -2.7496
C -0.3973 3.1079 -2.6879
F 0.6495 3.9780 -2.9834
S -1.1487 3.5305 -1.1169
C 0.2046 3.0345 -0.0274
C 0.4518 -1.0344 1.5095
C -0.7225 -1.4473 2.1114
C -1.2071 -2.6603 1.6332
N -2.3031 -3.4287 1.9259
C -2.2460 -4.5244 1.0998
N -1.2154 -4.5274 0.3022
C -0.5395 -3.3610 0.6178
C 0.6322 -2.8224 0.0854
N 1.1185 -1.6710 0.5318
H 2.4660 0.7461 0.2922
H -0.2485 0.9471 -0.1299
H 1.5047 0.3555 -1.7746
H 2.0421 2.0363 -1.8094
H 0.5780 1.5407 -3.7355
H -0.7120 1.0106 -2.6575
H -1.1717 3.2688 -3.4372
H -0.1651 3.1531 0.9891
H 1.0554 3.7001 -0.1697
H -1.1957 -0.8500 2.8757
H -3.0079 -3.2386 2.6144
H -3.0024 -5.2904 1.1359
H 1.1730 -3.3253 -0.7049